# Electron affinities of radicals, computed (isolated molecules, 298.15 K, ±1.8 kJ/mol)

| radical | anion | electron affinity (kJ/mol) |
| --- | --- | --- |
| [C]#CCPC | [C-]#CCPC | 293 |
| [C]#CCPC(C)C | [C-]#CCPC(C)C | 297 |